Conformers (calculated, gas phase, atoms numbered as in the SMILES, hydrogens last, from a machine-learned potential, ±0.4 kJ/mol)

**CO[C@H]1NC[C@H]1C(C)(C)C**

conformer	shape	ΔE (kJ/mol)
1	C1-O2-C3-N4 67°; C5-C6-C7-C8 50°	0.00
2	C1-O2-C3-N4 155°; C5-C6-C7-C8 49°	6.20

**COc1cc(Br)cc(-c2ccccc2)c1**

conformer	shape	ΔE (kJ/mol)
1	C1-O2-C3-C4 1°; C7-C8-C9-C10 -39°	0.00
2	C1-O2-C3-C4 179°; C7-C8-C9-C10 -39°	0.54